Computed bond strengths (gas phase, 298.15 K, from a machine-learned potential, ±0.5 kcal/mol)

OB(O)c1ncc[nH]1

bond: radicals formed, bond dissociation enthalpy (kcal/mol)
- B-O: hydroxyl radical ([OH]) + O[B]c1ncc[nH]1, 151.9
- C-B: O[B]O + [c]1ncc[nH]1, 128.8
- C-H: OB(O)c1nc[c][nH]1 + hydrogen atom ([H]), 120.2
- O-H: [O]B(O)c1ncc[nH]1 + hydrogen atom ([H]), 118.4
- C-H: OB(O)c1n[c]c[nH]1 + hydrogen atom ([H]), 117.4
- N-H: OB(O)C1=NC=C[N]1 + hydrogen atom ([H]), 101.7

C=CC1CCN(N)C1

- C-H: [CH]=CC1CCN(N)C1 + hydrogen atom ([H]), 111.3
- C-H: C=[C]C1CCN(N)C1 + hydrogen atom ([H]), 108.0
- C-C: vinyl radical ([CH]=C) + NN1C[CH]CC1, 98.3
- C-H: C=CC1[CH]CN(N)C1 + hydrogen atom ([H]), 97.8
- C-H: C=CC1C[CH]N(N)C1 + hydrogen atom ([H]), 91.5
- C-H: C=CC1[CH]N(N)CC1 + hydrogen atom ([H]), 91.5
- C-H: C=C[C]1CCN(N)C1 + hydrogen atom ([H]), 82.1
- N-H: C=CC1CCN([NH])C1 + hydrogen atom ([H]), 80.2
- N-N: C=CC1CC[N]C1 + amino radical ([NH2]), 60.2

CSNC(=O)NS(C)=O

- C-H: [CH2]S(=O)NC(=O)NSC + hydrogen atom ([H]), 102.7
- C-H: [CH2]SNC(=O)NS(C)=O + hydrogen atom ([H]), 96.7
- N-H: CSNC(=O)[N]S(C)=O + hydrogen atom ([H]), 96.3
- N-H: CS[N]C(=O)NS(C)=O + hydrogen atom ([H]), 88.6
- C-N: CSN[C]=O + CS([NH])=O, 83.2
- C-N: CS[NH] + CS(=O)N[C]=O, 77.4
- N-S: C[S] + CS(=O)NC([NH])=O, 74.5
- C-S: methyl radical ([CH3]) + CS(=O)NC(=O)N[S], 64.0
- N-S: CSNC([NH])=O + C[S]=O, 60.2
- C-S: CSNC(=O)N[S]=O + methyl radical ([CH3]), 55.5

O=P(O)(O)OCCF

- O-P: O=[P](O)OCCF + hydroxyl radical ([OH]), 124.5
- O-H: [O]P(=O)(O)OCCF + hydrogen atom ([H]), 115.8
- O-P: O=[P](O)O + [O]CCF, 114.3
- C-F: [CH2]COP(=O)(O)O + fluorine atom ([F]), 113.6
- C-H: O=P(O)(O)OC[CH]F + hydrogen atom ([H]), 101.4
- C-H: O=P(O)(O)O[CH]CF + hydrogen atom ([H]), 99.5
- C-O: [O]P(=O)(O)O + [CH2]CF, 93.9
- C-C: [CH2]OP(=O)(O)O + [CH2]F, 92.7

CSc1ccc(F)nc1

- C-F: CSc1cc[c]nc1 + fluorine atom ([F]), 125.9
- C-H: CSc1c[c]c(F)nc1 + hydrogen atom ([H]), 114.6
- C-H: CSc1[c]cc(F)nc1 + hydrogen atom ([H]), 112.5
- C-H: CSc1[c]nc(F)cc1 + hydrogen atom ([H]), 107.6
- C-H: [CH2]Sc1ccc(F)nc1 + hydrogen atom ([H]), 93.9
- C-S: C[S] + Fc1cc[c]cn1, 86.9
- C-S: methyl radical ([CH3]) + Fc1ccc([S])cn1, 66.8

CCCCCCCOC

- C-H: [CH2]CCCCCCOC + hydrogen atom ([H]), 100.9
- C-H: CCCCC[CH]COC + hydrogen atom ([H]), 99.5
- C-H: CC[CH]CCCCOC + hydrogen atom ([H]), 99.0
- C-H: CCC[CH]CCCOC + hydrogen atom ([H]), 98.6
- C-H: CCCC[CH]CCOC + hydrogen atom ([H]), 98.6
- C-H: C[CH]CCCCCOC + hydrogen atom ([H]), 98.2
- C-H: [CH2]OCCCCCCC + hydrogen atom ([H]), 96.2
- C-H: CCCCCC[CH]OC + hydrogen atom ([H]), 95.1
- C-C: [CH2]CCCC + [CH2]COC, 89.1
- C-C: methyl radical ([CH3]) + [CH2]CCCCCOC, 88.7
- C-C: [CH2]CCC + [CH2]CCOC, 88.3
- C-C: [CH2]CC + [CH2]CCCOC, 88.2
- C-C: ethyl radical ([CH2]C) + [CH2]CCCCOC, 87.8
- C-C: [CH2]CCCCC + [CH2]OC, 85.9
- C-O: [CH2]CCCCCC + methoxy radical (C[O]), 85.5
- C-O: CCCCCCC[O] + methyl radical ([CH3]), 83.6